Relaxed molecules, calculated positions (Å). Atoms in the order of the SMILES, hydrogens last

# Nc1ccc(COC(=O)OCc2cccs2)cc1

Double bond: C8=O9
Aromatic bonds: C2:C3, C2:C18, C3:C4, C4:C5, C5:C17, C12:C13, C12:S16, C13:C14, C14:C15, C15:S16, C17:C18

31
Nc1ccc(COC(=O)OCc2cccs2)cc1
N 0.429 2.249 3.923
C -0.134 2.073 2.658
C 0.671 2.074 1.517
C 0.105 1.958 0.256
C -1.275 1.841 0.099
C -1.893 1.677 -1.253
O -2.061 0.277 -1.590
C -0.989 -0.304 -2.115
O 0.041 0.241 -2.425
O -1.255 -1.604 -2.262
C -0.142 -2.385 -2.744
C 0.827 -2.705 -1.658
C 1.958 -2.015 -1.314
C 2.633 -2.584 -0.203
C 1.997 -3.695 0.278
S 0.585 -4.050 -0.615
C -2.075 1.846 1.242
C -1.518 1.962 2.506
H -0.126 1.882 4.677
H 1.387 1.953 3.994
H 1.744 2.169 1.621
H 0.739 1.947 -0.619
H -2.905 2.070 -1.273
H -1.295 2.151 -2.028
H -0.605 -3.282 -3.145
H 0.358 -1.840 -3.539
H 2.272 -1.126 -1.837
H 3.544 -2.192 0.220
H 2.287 -4.320 1.105
H -3.149 1.756 1.141
H -2.154 1.972 3.381

# CC#Cc1ccco1

Triple bond: C2#C3
Aromatic bonds: C4:C5, C4:O8, C5:C6, C6:C7, C7:O8

14
CC#Cc1ccco1
C 0.604 0.671 -3.291
C 0.353 0.379 -1.886
C 0.151 0.141 -0.719
C -0.092 -0.135 0.645
C -1.232 -0.404 1.342
C -0.837 -0.591 2.701
C 0.508 -0.424 2.726
O 0.985 -0.146 1.487
H 1.113 -0.160 -3.775
H -0.333 0.850 -3.816
H 1.226 1.559 -3.392
H -2.221 -0.456 0.926
H -1.467 -0.818 3.542
H 1.241 -0.466 3.510

# O=C(CC1CC1)c1ccc(C(F)(F)F)cc1

Double bond: O1=C2
Aromatic bonds: C7:C8, C7:C16, C8:C9, C9:C10, C10:C15, C15:C16

27
O=C(CC1CC1)c1ccc(C(F)(F)F)cc1
O 1.586 -1.339 -1.069
C 0.994 -0.401 -0.581
C 1.347 1.029 -0.935
C 2.397 1.123 -2.001
C 2.504 2.386 -2.805
C 1.974 1.126 -3.438
C -0.107 -0.637 0.410
C -0.786 0.409 1.035
C -1.798 0.143 1.949
C -2.133 -1.174 2.237
C -3.189 -1.464 3.262
F -3.812 -2.623 3.025
F -2.664 -1.549 4.494
F -4.122 -0.508 3.303
C -1.461 -2.227 1.621
C -0.453 -1.956 0.710
H 0.438 1.545 -1.257
H 1.669 1.533 -0.017
H 3.320 0.607 -1.779
H 1.798 3.176 -2.593
H 3.487 2.724 -3.093
H 2.600 0.613 -4.151
H 0.915 1.075 -3.644
H -0.531 1.435 0.818
H -2.326 0.953 2.430
H -1.731 -3.247 1.851
H 0.083 -2.753 0.217